## Calculated bond lengths and angles (isolated molecules, atoms numbered as in the SMILES, hydrogens last)

### Clc1ccc(Cc2ccccc2)nn1

{"bond": "Cl1-C2", "length_angstrom": 1.725}
{"bond": "C2:C3", "length_angstrom": 1.399}
{"bond": "C3:C4", "length_angstrom": 1.369}
{"bond": "C4:C5", "length_angstrom": 1.404}
{"bond": "C5-C6", "length_angstrom": 1.504}
{"bond": "C6-C7", "length_angstrom": 1.509}
{"bond": "C7:C8", "length_angstrom": 1.396}
{"bond": "C8:C9", "length_angstrom": 1.388}
{"bond": "C9:C10", "length_angstrom": 1.393}
{"bond": "C10:C11", "length_angstrom": 1.389}
{"bond": "C11:C12", "length_angstrom": 1.393}
{"bond": "C5:N13", "length_angstrom": 1.328}
{"bond": "N13:N14", "length_angstrom": 1.341}
{"bond": "N14:C2", "length_angstrom": 1.314}
{"bond": "C12:C7", "length_angstrom": 1.392}
{"bond": "C3-H15", "length_angstrom": 1.079}
{"bond": "C4-H16", "length_angstrom": 1.081}
{"bond": "C6-H17", "length_angstrom": 1.091}
{"bond": "C6-H18", "length_angstrom": 1.089}
{"bond": "C8-H19", "length_angstrom": 1.083}
{"bond": "C9-H20", "length_angstrom": 1.081}
{"bond": "C10-H21", "length_angstrom": 1.081}
{"bond": "C11-H22", "length_angstrom": 1.081}
{"bond": "C12-H23", "length_angstrom": 1.083}

{"angle": "Cl1-C2-C3", "value_degrees": 119.0}
{"angle": "Cl1-C2-N14", "value_degrees": 116.3}
{"angle": "C3-C2-N14", "value_degrees": 124.7}
{"angle": "C2-C3-C4", "value_degrees": 116.0}
{"angle": "C3-C4-C5", "value_degrees": 117.9}
{"angle": "C4-C5-C6", "value_degrees": 121.1}
{"angle": "C4-C5-N13", "value_degrees": 122.4}
{"angle": "C6-C5-N13", "value_degrees": 116.5}
{"angle": "C5-C6-C7", "value_degrees": 111.5}
{"angle": "C6-C7-C8", "value_degrees": 119.8}
{"angle": "C6-C7-C12", "value_degrees": 121.2}
{"angle": "C8-C7-C12", "value_degrees": 119.0}
{"angle": "C7-C8-C9", "value_degrees": 120.5}
{"angle": "C8-C9-C10", "value_degrees": 120.2}

### Fc1ccc(Cl)nn1

{"bond": "F1-C2", "length_angstrom": 1.326}
{"bond": "C2:C3", "length_angstrom": 1.396}
{"bond": "C3:C4", "length_angstrom": 1.369}
{"bond": "C4:C5", "length_angstrom": 1.403}
{"bond": "C5-Cl6", "length_angstrom": 1.721}
{"bond": "C5:N7", "length_angstrom": 1.314}
{"bond": "N7:N8", "length_angstrom": 1.342}
{"bond": "N8:C2", "length_angstrom": 1.304}
{"bond": "C3-H9", "length_angstrom": 1.079}
{"bond": "C4-H10", "length_angstrom": 1.079}

{"angle": "F1-C2-C3", "value_degrees": 118.3}
{"angle": "F1-C2-N8", "value_degrees": 115.7}
{"angle": "C3-C2-N8", "value_degrees": 125.9}
{"angle": "C2-C3-C4", "value_degrees": 115.6}
{"angle": "C3-C4-C5", "value_degrees": 116.5}
{"angle": "C4-C5-Cl6", "value_degrees": 119.0}
{"angle": "C4-C5-N7", "value_degrees": 124.7}
{"angle": "Cl6-C5-N7", "value_degrees": 116.2}
{"angle": "C5-N7-N8", "value_degrees": 118.7}
{"angle": "N7-N8-C2", "value_degrees": 118.6}

### N#Cc1ccc(Br)nn1

{"bond": "N1#C2", "length_angstrom": 1.157}
{"bond": "C2-C3", "length_angstrom": 1.439}
{"bond": "C3:C4", "length_angstrom": 1.399}
{"bond": "C4:C5", "length_angstrom": 1.373}
{"bond": "C5:C6", "length_angstrom": 1.396}
{"bond": "C6-Br7", "length_angstrom": 1.877}
{"bond": "C6:N8", "length_angstrom": 1.323}
{"bond": "N8:N9", "length_angstrom": 1.331}
{"bond": "N9:C3", "length_angstrom": 1.333}
{"bond": "C4-H10", "length_angstrom": 1.079}
{"bond": "C5-H11", "length_angstrom": 1.078}

{"angle": "N1-C2-C3", "value_degrees": 177.1}
{"angle": "C2-C3-C4", "value_degrees": 120.1}
{"angle": "C2-C3-N9", "value_degrees": 115.8}
{"angle": "C4-C3-N9", "value_degrees": 124.1}
{"angle": "C3-C4-C5", "value_degrees": 116.8}
{"angle": "C4-C5-C6", "value_degrees": 116.2}
{"angle": "C5-C6-Br7", "value_degrees": 119.4}
{"angle": "C5-C6-N8", "value_degrees": 124.8}
{"angle": "Br7-C6-N8", "value_degrees": 115.8}
{"angle": "C6-N8-N9", "value_degrees": 119.1}
{"angle": "N8-N9-C3", "value_degrees": 119.0}

### N#Cc1ccc(F)nn1

{"bond": "N1#C2", "length_angstrom": 1.157}
{"bond": "C2-C3", "length_angstrom": 1.439}
{"bond": "C3:C4", "length_angstrom": 1.402}
{"bond": "C4:C5", "length_angstrom": 1.371}
{"bond": "C5:C6", "length_angstrom": 1.393}
{"bond": "C6-F7", "length_angstrom": 1.322}
{"bond": "C6:N8", "length_angstrom": 1.311}
{"bond": "N8:N9", "length_angstrom": 1.331}
{"bond": "N9:C3", "length_angstrom": 1.331}
{"bond": "C4-H10", "length_angstrom": 1.079}
{"bond": "C5-H11", "length_angstrom": 1.078}

{"angle": "N1-C2-C3", "value_degrees": 176.9}
{"angle": "C2-C3-C4", "value_degrees": 119.9}
{"angle": "C2-C3-N9", "value_degrees": 116.0}
{"angle": "C4-C3-N9", "value_degrees": 124.1}
{"angle": "C3-C4-C5", "value_degrees": 116.9}
{"angle": "C4-C5-C6", "value_degrees": 115.4}
{"angle": "C5-C6-F7", "value_degrees": 118.5}
{"angle": "C5-C6-N8", "value_degrees": 126.1}
{"angle": "F7-C6-N8", "value_degrees": 115.4}
{"angle": "C6-N8-N9", "value_degrees": 118.7}
{"angle": "N8-N9-C3", "value_degrees": 118.8}

### NC(=O)c1ccc(-c2ccccc2)nn1

{"bond": "N1-C2", "length_angstrom": 1.346}
{"bond": "C2=O3", "length_angstrom": 1.218}
{"bond": "C2-C4", "length_angstrom": 1.504}
{"bond": "C4:C5", "length_angstrom": 1.394}
{"bond": "C5:C6", "length_angstrom": 1.373}
{"bond": "C6:C7", "length_angstrom": 1.403}
{"bond": "C7-C8", "length_angstrom": 1.478}
{"bond": "C8:C9", "length_angstrom": 1.396}
{"bond": "C9:C10", "length_angstrom": 1.390}
{"bond": "C10:C11", "length_angstrom": 1.390}
{"bond": "C11:C12", "length_angstrom": 1.392}
{"bond": "C12:C13", "length_angstrom": 1.388}
{"bond": "C7:N14", "length_angstrom": 1.338}
{"bond": "N14:N15", "length_angstrom": 1.327}
{"bond": "N15:C4", "length_angstrom": 1.329}
{"bond": "C13:C8", "length_angstrom": 1.397}
{"bond": "N1-H16", "length_angstrom": 1.004}
{"bond": "N1-H17", "length_angstrom": 1.002}
{"bond": "C5-H18", "length_angstrom": 1.079}
{"bond": "C6-H19", "length_angstrom": 1.080}
{"bond": "C9-H20", "length_angstrom": 1.081}
{"bond": "C10-H21", "length_angstrom": 1.081}
{"bond": "C11-H22", "length_angstrom": 1.081}
{"bond": "C12-H23", "length_angstrom": 1.081}
{"bond": "C13-H24", "length_angstrom": 1.080}

{"angle": "N1-C2-O3", "value_degrees": 124.9}
{"angle": "N1-C2-C4", "value_degrees": 114.4}
{"angle": "O3-C2-C4", "value_degrees": 120.7}
{"angle": "C2-C4-C5", "value_degrees": 119.6}
{"angle": "C2-C4-N15", "value_degrees": 117.2}
{"angle": "C5-C4-N15", "value_degrees": 123.2}
{"angle": "C4-C5-C6", "value_degrees": 116.8}
{"angle": "C5-C6-C7", "value_degrees": 118.0}
{"angle": "C6-C7-C8", "value_degrees": 122.0}
{"angle": "C6-C7-N14", "value_degrees": 122.1}
{"angle": "C8-C7-N14", "value_degrees": 115.9}
{"angle": "C7-C8-C9", "value_degrees": 120.9}
{"angle": "C7-C8-C13", "value_degrees": 119.9}
{"angle": "C9-C8-C13", "value_degrees": 119.2}

### NC(=O)c1ccc(C2CC2)nn1

{"bond": "N1-C2", "length_angstrom": 1.346}
{"bond": "C2=O3", "length_angstrom": 1.218}
{"bond": "C2-C4", "length_angstrom": 1.502}
{"bond": "C4:C5", "length_angstrom": 1.395}
{"bond": "C5:C6", "length_angstrom": 1.372}
{"bond": "C6:C7", "length_angstrom": 1.402}
{"bond": "C7-C8", "length_angstrom": 1.475}
{"bond": "C8-C9", "length_angstrom": 1.511}
{"bond": "C9-C10", "length_angstrom": 1.491}
{"bond": "C7:N11", "length_angstrom": 1.336}
{"bond": "N11:N12", "length_angstrom": 1.328}
{"bond": "N12:C4", "length_angstrom": 1.328}
{"bond": "C10-C8", "length_angstrom": 1.511}
{"bond": "N1-H13", "length_angstrom": 1.002}
{"bond": "N1-H14", "length_angstrom": 1.004}
{"bond": "C5-H15", "length_angstrom": 1.079}
{"bond": "C6-H16", "length_angstrom": 1.081}
{"bond": "C8-H17", "length_angstrom": 1.080}
{"bond": "C9-H18", "length_angstrom": 1.079}
{"bond": "C9-H19", "length_angstrom": 1.079}
{"bond": "C10-H20", "length_angstrom": 1.079}
{"bond": "C10-H21", "length_angstrom": 1.079}

{"angle": "N1-C2-O3", "value_degrees": 124.8}
{"angle": "N1-C2-C4", "value_degrees": 114.5}
{"angle": "O3-C2-C4", "value_degrees": 120.8}
{"angle": "C2-C4-C5", "value_degrees": 119.6}
{"angle": "C2-C4-N12", "value_degrees": 117.2}
{"angle": "C5-C4-N12", "value_degrees": 123.2}
{"angle": "C4-C5-C6", "value_degrees": 116.7}
{"angle": "C5-C6-C7", "value_degrees": 118.0}
{"angle": "C6-C7-C8", "value_degrees": 121.0}
{"angle": "C6-C7-N11", "value_degrees": 122.2}
{"angle": "C8-C7-N11", "value_degrees": 116.7}
{"angle": "C7-C8-C9", "value_degrees": 119.2}
{"angle": "C7-C8-C10", "value_degrees": 119.2}
{"angle": "C9-C8-C10", "value_degrees": 59.1}